# Conformers (calculated, gas phase, atoms numbered as in the SMILES, hydrogens last, ±0.4 kJ/mol)

## CCc1cnnc(C(C)(C)CC(C)(C)C)c1

conformer,shape,relative energy (kJ/mol)
1,C1-C2-C3-C4 85°; N6-C7-C8-C9 -175°; C7-C8-C11-C12 -71°; C8-C11-C12-C13 -78°,0.0
2,C1-C2-C3-C4 87°; N6-C7-C8-C9 177°; C7-C8-C11-C12 72°; C8-C11-C12-C13 -164°,0.3
3,C1-C2-C3-C4 92°; N6-C7-C8-C9 0°; C7-C8-C11-C12 70°; C8-C11-C12-C13 -165°,1.6
4,C1-C2-C3-C4 84°; N6-C7-C8-C9 0°; C7-C8-C11-C12 -71°; C8-C11-C12-C13 164°,2.0

## C=CCCCCCOC(C)=O

conformer,shape,relative energy (kJ/mol)
1,C1-C2-C3-C4 119°; C2-C3-C4-C5 -65°; C3-C4-C5-C6 -178°; C4-C5-C6-C7 -179°; C5-C6-C7-O8 179°,0.0
2,C1-C2-C3-C4 118°; C2-C3-C4-C5 179°; C3-C4-C5-C6 -180°; C4-C5-C6-C7 -178°; C5-C6-C7-O8 178°,0.1
3,C1-C2-C3-C4 119°; C2-C3-C4-C5 -65°; C3-C4-C5-C6 -177°; C4-C5-C6-C7 -179°; C5-C6-C7-O8 -60°,0.4
4,C1-C2-C3-C4 119°; C2-C3-C4-C5 -65°; C3-C4-C5-C6 -179°; C4-C5-C6-C7 180°; C5-C6-C7-O8 -179°,0.5
5,C1-C2-C3-C4 121°; C2-C3-C4-C5 -65°; C3-C4-C5-C6 -178°; C4-C5-C6-C7 180°; C5-C6-C7-O8 64°,0.9

## COC(=O)CC(=O)C[C@@H](O)C(C)(C)C

conformer,shape,relative energy (kJ/mol)
1,C1-O2-C3-O4 0°; O2-C3-C5-C6 -173°; C3-C5-C6-O7 104°; C5-C6-C8-C9 169°; C6-C8-C9-O10 62°; hydrogen bond O10-H···O7 2.05 Å,0.0
2,C1-O2-C3-O4 -4°; O2-C3-C5-C6 -82°; C3-C5-C6-O7 -3°; C5-C6-C8-C9 173°; C6-C8-C9-O10 62°; hydrogen bond O10-H···O7 2.07 Å,2.0
3,C1-O2-C3-O4 -3°; O2-C3-C5-C6 -83°; C3-C5-C6-O7 3°; C5-C6-C8-C9 179°; C6-C8-C9-O10 61°; hydrogen bond O10-H···O7 2.11 Å,2.3
4,C1-O2-C3-O4 1°; O2-C3-C5-C6 -163°; C3-C5-C6-O7 -126°; C5-C6-C8-C9 162°; C6-C8-C9-O10 63°; hydrogen bond O10-H···O7 2.04 Å,3.2
5,C1-O2-C3-O4 0°; O2-C3-C5-C6 157°; C3-C5-C6-O7 -105°; C5-C6-C8-C9 -165°; C6-C8-C9-O10 -51°; hydrogen bond O10-H···O7 1.95 Å,7.8

## CC(C)(C)CC(=N)OCCCO

conformer,shape,relative energy (kJ/mol)
1,C1-C2-C5-C6 -64°; C2-C5-C6-N7 86°; C5-C6-O8-C9 179°; C6-O8-C9-C10 -77°; O8-C9-C10-C11 140°; hydrogen bond O12-H···N7 1.97 Å,0.0
2,C1-C2-C5-C6 -57°; C2-C5-C6-N7 -85°; C5-C6-O8-C9 -177°; C6-O8-C9-C10 -178°; O8-C9-C10-C11 -60°,0.4
3,C1-C2-C5-C6 176°; C2-C5-C6-N7 88°; C5-C6-O8-C9 177°; C6-O8-C9-C10 -178°; O8-C9-C10-C11 -61°,1.7
4,C1-C2-C5-C6 48°; C2-C5-C6-N7 -105°; C5-C6-O8-C9 178°; C6-O8-C9-C10 82°; O8-C9-C10-C11 64°,7.9

## N#Cc1cccc(C(=O)O)n1

conformer,shape,relative energy (kJ/mol)
1,C6-C7-C8-O9 0°; C7-C8-O10-H15 0°; hydrogen bond O10-H···N11 2.02 Å,0.0
2,C6-C7-C8-O9 -1°; C7-C8-O10-H15 -180°,11.5
3,C6-C7-C8-O9 -180°; C7-C8-O10-H15 -180°,18.0

## C[C@@H](C=O)C(F)F

conformer,shape,relative energy (kJ/mol)
1,C1-C2-C3-O4 4°; C1-C2-C5-F6 -179°,0.0
2,C1-C2-C3-O4 -94°; C1-C2-C5-F6 -61°,3.5
3,C1-C2-C3-O4 121°; C1-C2-C5-F6 178°,13.4